# Reaction enthalpies from bond strengths, calculated (isolated molecules, 298.15 K, bond dissociation enthalpies in kcal/mol, machine-learned potential, ±0.5 kcal/mol)

CC(=O)c1coc(O)n1 + methane, C → acetone, CC(C)=O + Oc1ncco1; broken C-C in CC(=O)c1coc(O)n1 105.3, C-H in methane, C 104.7; formed C-C in acetone, CC(C)=O 84.2, C-H in Oc1ncco1 119.3; ΔH 210.0 - 203.5 = 6.5 kcal/mol